## Computed electron affinities of radicals (isolated molecules, 298.15 K, ±2 kJ/mol)

radical,anion,electron affinity (kJ/mol)
CCNC(=O)[N]CN(C)C,CCNC(=O)[N-]CN(C)C,240.2
CC[N]C(=O)NCN(C)C,CC[N-]C(=O)NCN(C)C,242.7